Deprotonation enthalpies of OCCC1CCSCC1, calculated (gas phase, 298.15 K, from a machine-learned potential, ±2 kJ/mol):

{"ion_formed": "[O-]CCC1CCSCC1", "atom": "O", "deprotonation_enthalpy_kj_per_mol": 1552.0}